Calculated geometry (gas phase, Å, at the energy minimum):

CN(CC=O)C(=O)CC#N, C6H8N2O2:

18
CN(CC=O)C(=O)CC#N
H -1.50 2.59 -0.01
H 0.37 -1.75 -1.41
C -2.22 1.15 -1.35
H 1.35 -0.27 -1.43
N -3.06 0.68 -1.99
N -0.07 -0.42 0.12
C 0.36 -0.67 -1.25
C 0.54 -1.22 1.15
H 0.59 -2.26 0.83
C -1.14 1.71 -0.54
O -0.75 1.04 1.71
H 2.44 -1.33 2.29
H -0.35 -0.25 -1.96
H -0.32 2.01 -1.20
C 1.94 -0.76 1.49
O 2.49 0.16 0.94
C -0.63 0.75 0.54
H -0.06 -1.17 2.06

Rotational constants (GHz): 2.696, 0.841, 0.757

CN(CC=O)C(=O)CC(=O)O, C6H9NO4:

20
CN(CC=O)C(=O)CC(=O)O
C -0.92 1.79 -2.30
H -2.04 -0.92 0.42
H 2.71 -0.70 2.52
O 1.22 0.64 2.36
N 0.05 -0.80 0.34
H -1.29 -0.23 1.87
C -1.19 -0.98 1.09
C 1.26 -1.30 0.95
C -1.05 0.79 -1.15
O 0.29 2.05 -2.76
H 1.07 -2.28 1.39
H -1.76 0.04 -1.48
H 2.04 -1.41 0.20
O -1.91 2.31 -2.74
H -1.18 -1.97 1.53
H -1.54 1.33 -0.33
H 0.94 1.51 -2.25
C 1.78 -0.38 2.04
O 1.32 0.39 -1.08
C 0.20 0.12 -0.63

Rotational constants (GHz): 2.225, 0.612, 0.557

CN(CC=O)C(=O)CC1CCC1, C9H15NO2:

27
CN(CC=O)C(=O)CC1CCC1
H 2.01 1.32 2.77
H -2.26 -1.62 0.39
C 0.03 0.80 0.14
C -0.59 -2.82 -1.29
H -2.42 -2.68 -2.48
H -0.40 3.17 0.94
C 0.28 -0.68 -0.04
O 2.33 2.95 -0.51
H -2.68 -3.64 -1.02
H 0.17 -1.19 0.92
H 0.87 3.24 2.17
C 1.55 3.54 0.18
C -0.66 -1.29 -1.06
C -2.13 -2.81 -1.44
H 1.32 -0.82 -0.35
O -0.75 1.42 -0.56
N 0.72 1.43 1.15
H -0.29 -3.33 -0.38
C -2.15 -1.46 -0.69
H 2.79 0.99 1.21
H 1.46 4.64 0.14
H 0.01 -3.18 -2.12
H 1.72 -0.22 1.97
H -0.58 -0.76 -2.00
H -2.84 -0.69 -1.01
C 1.88 0.84 1.80
C 0.62 2.86 1.17

Rotational constants (GHz): 2.224, 0.436, 0.420

CN(CC=O)C(=O)CCN, C6H12N2O2:

22
CN(CC=O)C(=O)CCN
C 2.32 -1.28 -0.02
H 0.63 -1.45 -1.33
H 4.05 -0.67 -0.91
C -1.95 1.70 1.59
H 2.62 -2.32 -0.14
C 0.83 -1.18 -0.29
H -2.34 2.67 1.97
H -0.79 2.49 -0.00
C -1.54 1.71 0.13
O 1.02 1.10 0.40
H 2.51 -0.99 1.01
C -1.96 -0.62 -0.56
H 2.92 0.50 -0.77
H 0.28 -1.88 0.34
O -1.88 0.74 2.30
H -2.83 -0.20 -1.06
H -1.53 -1.36 -1.22
C 0.31 0.21 -0.03
H -2.42 1.98 -0.47
H -2.29 -1.10 0.36
N 3.06 -0.48 -1.00
N -1.01 0.45 -0.31

Rotational constants (GHz): 2.552, 0.757, 0.702